Vibrations (calculated, gas phase, harmonic)

F[C@@]12[C@@H]3CCCC[C@@H]3CN[C@H]1OCO[C@@H]2CCn1cncn1, C15H23FN4O2:

Frequencies (harmonic, cm-1): 10, 29, 45, 51, 81, 125, 130, 154, 192, 203, 225, 233, 255, 282, 329, 342, 350, 364, 380, 394, 417, 428, 460, 478, 504, 538, 555, 601, 637, 663, 670, 690, 711, 715, 772, 799, 820, 862, 865, 869, 880, 905, 923, 926, 936, 952, 971, 980, 986, 1012, 1029, 1031, 1037, 1064, 1078, 1084, 1092, 1100, 1118, 1122, 1135, 1155, 1168, 1168, 1176, 1187, 1193, 1219, 1232, 1235, 1244, 1261, 1270, 1290, 1296, 1308, 1310, 1314, 1330, 1338, 1347, 1360, 1366, 1372, 1373, 1381, 1383, 1391, 1397, 1401, 1404, 1411, 1427, 1436, 1445, 1483, 1488, 1491, 1493, 1496, 1499, 1500, 1509, 1527, 1542, 1552, 2937, 2973, 3011, 3018, 3019, 3021, 3033, 3058, 3061, 3063, 3067, 3076, 3078, 3084, 3085, 3091, 3125, 3151, 3152, 3158, 3267, 3272, 3537
Zero-point energy: 244.6 kcal/mol
Entropy at 298.15 K (vibrations below 60 cm^-1 counted as 60): 574.5 J/(mol K)
Rotational constants (GHz): 0.482, 0.194, 0.161

O=C(C[C@@H]1C[C@@H]2CCCCC[C@H]2C[C@@H]1S)[C@]12CCC[C@H]1NCC2, C20H33NOS:

Frequencies (harmonic, cm-1): 20, 31, 36, 64, 80, 86, 91, 125, 148, 163, 176, 195, 204, 210, 236, 240, 263, 295, 309, 317, 333, 356, 357, 379, 384, 417, 465, 477, 490, 494, 526, 548, 559, 563, 602, 616, 625, 656, 720, 749, 766, 771, 806, 828, 852, 861, 867, 871, 890, 906, 911, 923, 935, 938, 956, 962, 967, 978, 982, 996, 1007, 1022, 1038, 1044, 1048, 1062, 1071, 1087, 1095, 1103, 1114, 1120, 1132, 1141, 1148, 1156, 1162, 1174, 1181, 1188, 1208, 1213, 1225, 1228, 1239, 1243, 1251, 1269, 1273, 1284, 1291, 1297, 1303, 1311, 1320, 1322, 1330, 1332, 1335, 1340, 1352, 1353, 1368, 1370, 1374, 1383, 1387, 1393, 1397, 1399, 1405, 1408, 1410, 1416, 1442, 1449, 1479, 1483, 1483, 1490, 1491, 1493, 1497, 1499, 1507, 1509, 1512, 1523, 1747, 2710, 2975, 2976, 2993, 2998, 3004, 3006, 3019, 3022, 3024, 3024, 3026, 3030, 3031, 3034, 3047, 3050, 3053, 3054, 3055, 3056, 3064, 3072, 3076, 3079, 3080, 3081, 3091, 3091, 3104, 3107, 3111, 3541
Zero-point energy: 317.3 kcal/mol
Entropy at 298.15 K (vibrations below 60 cm^-1 counted as 60): 639.1 J/(mol K)
Rotational constants (GHz): 0.654, 0.102, 0.097

O=C(C[C@@H]1C[C@H]2CCCCC[C@@H]2C[C@@H]1S)[C@]12CCC[C@@H]1NCC2, C20H33NOS:

Frequencies (harmonic, cm-1): 6, 21, 47, 53, 78, 96, 103, 123, 127, 148, 176, 200, 209, 225, 249, 257, 269, 282, 290, 313, 322, 333, 356, 371, 386, 419, 442, 466, 480, 505, 521, 530, 552, 572, 620, 635, 659, 714, 741, 763, 791, 798, 801, 818, 824, 842, 857, 873, 883, 890, 902, 906, 917, 922, 929, 968, 979, 984, 990, 991, 996, 1012, 1024, 1040, 1045, 1052, 1069, 1086, 1100, 1108, 1110, 1116, 1133, 1142, 1148, 1162, 1174, 1182, 1187, 1201, 1205, 1222, 1227, 1244, 1248, 1255, 1257, 1259, 1271, 1283, 1284, 1299, 1302, 1309, 1312, 1318, 1325, 1334, 1337, 1347, 1350, 1354, 1368, 1376, 1381, 1385, 1387, 1392, 1399, 1402, 1407, 1410, 1416, 1424, 1452, 1483, 1486, 1486, 1489, 1489, 1494, 1495, 1497, 1502, 1506, 1507, 1513, 1521, 1745, 2697, 2969, 2987, 2996, 3004, 3008, 3013, 3015, 3016, 3017, 3020, 3023, 3043, 3049, 3049, 3052, 3052, 3054, 3055, 3057, 3060, 3062, 3068, 3070, 3071, 3081, 3094, 3100, 3102, 3112, 3117, 3133, 3529
Zero-point energy: 317.6 kcal/mol
Entropy at 298.15 K (vibrations below 60 cm^-1 counted as 60): 639.3 J/(mol K)
Rotational constants (GHz): 0.469, 0.127, 0.117

O=C(C[C@@H]1C[C@H]2CCCCC[C@@H]2C[C@H]1S)[C@@]12CCC[C@H]1NCC2, C20H33NOS:

Frequencies (harmonic, cm-1): 16, 19, 46, 52, 74, 100, 105, 112, 124, 147, 166, 201, 206, 210, 220, 253, 262, 279, 292, 313, 322, 326, 364, 375, 392, 417, 443, 470, 485, 516, 518, 535, 539, 586, 643, 657, 676, 694, 721, 746, 758, 763, 797, 807, 822, 853, 864, 874, 887, 891, 900, 910, 917, 937, 948, 971, 977, 979, 982, 988, 1009, 1020, 1022, 1029, 1045, 1048, 1073, 1087, 1096, 1103, 1107, 1131, 1138, 1143, 1149, 1158, 1164, 1180, 1187, 1189, 1201, 1215, 1223, 1227, 1239, 1245, 1257, 1259, 1276, 1284, 1292, 1300, 1302, 1307, 1316, 1317, 1321, 1333, 1339, 1344, 1350, 1358, 1365, 1369, 1378, 1379, 1384, 1388, 1390, 1395, 1404, 1406, 1406, 1412, 1476, 1481, 1486, 1488, 1492, 1492, 1493, 1498, 1499, 1503, 1507, 1513, 1517, 1519, 1740, 2711, 2968, 2973, 2986, 3010, 3011, 3016, 3017, 3022, 3025, 3032, 3038, 3047, 3051, 3052, 3053, 3057, 3059, 3059, 3061, 3062, 3072, 3080, 3082, 3084, 3089, 3094, 3095, 3103, 3110, 3113, 3139, 3525
Zero-point energy: 317.5 kcal/mol
Entropy at 298.15 K (vibrations below 60 cm^-1 counted as 60): 642.6 J/(mol K)
Rotational constants (GHz): 0.462, 0.122, 0.111